# Calculated electron affinities of radicals (isolated molecules, 298.15 K, ±2 kJ/mol)

radical: anion | electron affinity (kJ/mol)
- COP(=O)(OC)OCC([O])CSC: COP(=O)(OC)OCC([O-])CSC | 260.2